Tautomeric equilibria, computed (isolated molecules, 298.15 K, ±0.014 eV):

tautomer A: tautomer B; ΔH (A to B) (eV); ΔG (A to B) (eV); B at equilibrium (%)
- C#CC1CC(=O)N(C)C1: C#CC1C=C(O)N(C)C1; 1.212; 1.225; <1
- CC(=O)CC#[N+][O-]: C=C(O)CC#[N+][O-]; 0.455; 0.479; <1
- CC(=O)CC#[N+][O-]: CC(O)=CC#[N+][O-]; 0.103; 0.136; <1